## Bond dissociation enthalpies, computed (isolated molecules, 298.15 K, some bonds left out, from a machine-learned potential, ±2 kJ/mol)

### Cc1nnn(C=NO)c1N

bond	radicals formed	bond dissociation enthalpy (kJ/mol)
C-C	methyl radical, [CH3] + Nc1[c]nnn1C=NO	470
C-N	CC1=C(N)[N]N=N1 + [CH]=NO	349
N-O	Cc1nnn(C=[N])c1N + hydroxyl radical, [OH]	267
C-N	Cc1[c]n(C=NO)nn1 + amino radical, [NH2]	470
C-H	[CH2]c1nnn(C=NO)c1N + hydrogen atom, [H]	378
C-H	Cc1nnn([C]=NO)c1N + hydrogen atom, [H]	462
O-H	Cc1nnn(C=N[O])c1N + hydrogen atom, [H]	371
N-H	Cc1nnn(C=NO)c1[NH] + hydrogen atom, [H]	360

### Cc1nnnc(SC(=O)O)c1C(F)F

bond	radicals formed	bond dissociation enthalpy (kJ/mol)
C-C	methyl radical, [CH3] + O=C(O)Sc1nnn[c]c1C(F)F	438
C-S	Cc1nnn[c]c1C(F)F + O=C(O)[S]	354
C-S	Cc1nnnc([S])c1C(F)F + O=[C]O	328
C-O	Cc1nnnc(S[C]=O)c1C(F)F + hydroxyl radical, [OH]	442
C-C	Cc1[c]c(SC(=O)O)nnn1 + F[CH]F	423
C-F	Cc1nnnc(SC(=O)O)c1[CH]F + fluorine atom, [F]	433
C-H	[CH2]c1nnnc(SC(=O)O)c1C(F)F + hydrogen atom, [H]	385
C-H	Cc1nnnc(SC(=O)O)c1[C](F)F + hydrogen atom, [H]	386

### Cc1nnncc1CN

bond	radicals formed	bond dissociation enthalpy (kJ/mol)
C-C	methyl radical, [CH3] + NCc1[c]nnnc1	418
C-C	Cc1[c]cnnn1 + [CH2]N	395
C-N	[CH2]c1cnnnc1C + amino radical, [NH2]	306
C-H	[CH2]c1nnncc1CN + hydrogen atom, [H]	386
C-H	Cc1nnn[c]c1CN + hydrogen atom, [H]	449
C-H	Cc1nnncc1[CH]N + hydrogen atom, [H]	324
N-H	Cc1nnncc1C[NH] + hydrogen atom, [H]	419